## Computed reaction thermochemistry (gas phase, 298.15 K, from a machine-learned potential, ±0.05 eV)

reaction	ΔH (eV)	Gibbs energy of reaction (eV)
CNCN(C)c1cccc(NS(=O)(=O)C2SCCCS2)c1 + nitric acid, O[N+](=O)[O-] → CNCN(C)c1cc(NS(=O)(=O)C2SCCCS2)cc([N+](=O)[O-])c1 + water, O	-1.230	-1.164
CNCN(C)c1cccc(NS(=O)(=O)C2SCCCS2)c1 + nitric acid, O[N+](=O)[O-] → CNCN(C)c1ccc([N+](=O)[O-])c(NS(=O)(=O)C2SCCCS2)c1 + water, O	-1.362	-1.280
CNCN(C)c1cccc(NS(=O)(=O)C2SCCCS2)c1 + chlorine, ClCl → CNCN(C)c1cc(Cl)cc(NS(=O)(=O)C2SCCCS2)c1 + hydrogen chloride, Cl	-1.072	-1.069
CNCN(CCCc1ncc2c(n1)CCC2)c1nnc(C(C)C)[nH]1 + nitric acid, O[N+](=O)[O-] → CNCN(CCCc1nc2c(c([N+](=O)[O-])n1)CCC2)c1nnc(C(C)C)[nH]1 + water, O	-1.148	-1.073
CNCN(CCCc1ncc2c(n1)CCC2)c1nnc(C(C)C)[nH]1 + methane, C → CCN(CNC)c1nnc(C(C)C)[nH]1 + CCc1ncc2c(n1)CCC2	0.415	0.212
CNCN(CCCc1ncc2c(n1)CCC2)c1nnc(C(C)C)[nH]1 + chlorine, ClCl → CNCN(CCCc1ncc2c(n1)CCC2)c1nnc(C(C)CCl)[nH]1 + hydrogen chloride, Cl	-1.040	-1.009
CNCN(CCCc1ncc2c(n1)CCC2)c1nnc(C(C)C)[nH]1 + chlorine, ClCl → CNCN(CCCc1nc(Cl)c2c(n1)CCC2)c1nnc(C(C)C)[nH]1 + hydrogen chloride, Cl	-1.317	-1.274
CNCN(c1cc2nocc2c(CN)c1C(C)C)C1CCCC1 + methane, C → propane, CCC + CNCN(c1cc2nocc2c(CN)c1C)C1CCCC1	0.085	0.011
CNCN(c1cc2nocc2c(CN)c1C(C)C)C1CCCC1 + chlorine, ClCl → CC(C)c1c(N(CNCCl)C2CCCC2)cc2nocc2c1CN + hydrogen chloride, Cl	-1.329	-1.291
CNCN(c1cc2nocc2c(CN)c1C(C)C)C1CCCC1 + nitric acid, O[N+](=O)[O-] → CNCN(c1cc2noc([N+](=O)[O-])c2c(CN)c1C(C)C)C1CCCC1 + water, O	-0.839	-0.752
CNCN(c1cc2nocc2c(CN)c1C(C)C)C1CCCC1 + nitric acid, O[N+](=O)[O-] → CNCN(c1c(C(C)C)c(CN)c2conc2c1[N+](=O)[O-])C1CCCC1 + water, O	-0.891	-0.821